Reaction enthalpies from bond strengths (calculated, gas phase, 298.15 K, bond dissociation enthalpies in kJ/mol, ±2 kJ/mol)

N=C(CB(O)O)OCc1ccc([N+](=O)[O-])cc1 + hydrogen fluoride, F → OB(O)CF + N=COCc1ccc([N+](=O)[O-])cc1; broken C-C in N=C(CB(O)O)OCc1ccc([N+](=O)[O-])cc1 393, F-H in hydrogen fluoride, F 570; formed C-F in OB(O)CF 445, C-H in N=COCc1ccc([N+](=O)[O-])cc1 425; ΔH 963 - 870 = 93 kJ/mol

CSc1nc(OC(C)=O)cs1 + hydrogen sulfide, S → methanethiol, CS + CC(=O)Oc1csc(S)n1; broken C-S in CSc1nc(OC(C)=O)cs1 281, S-H in hydrogen sulfide, S 380; formed C-S in methanethiol, CS 311, S-H in CC(=O)Oc1csc(S)n1 329; ΔH 661 - 640 = 21 kJ/mol

CC(=O)Oc1cnc([N+](=O)[O-])cn1 + chlorine, ClCl → hydrogen chloride, Cl + CC(=O)Oc1ncc([N+](=O)[O-])nc1Cl; broken H-C in CC(=O)Oc1cnc([N+](=O)[O-])cn1 458, Cl-Cl in chlorine, ClCl 242; formed H-Cl in hydrogen chloride, Cl 431, C-Cl in CC(=O)Oc1ncc([N+](=O)[O-])nc1Cl 387; ΔH 700 - 818 = -118 kJ/mol

C=CC1CCC(CF)CC1 + water, O → OCF + vinylcyclohexane, C=CC1CCCCC1; broken C-C in C=CC1CCC(CF)CC1 383, O-H in water, O 496; formed C-O in OCF 432, C-H in vinylcyclohexane, C=CC1CCCCC1 414; ΔH 879 - 846 = 33 kJ/mol